Tautomeric equilibria, computed (isolated molecules, 298.15 K, from a machine-learned potential, ±0.02 eV):

| tautomer A | tautomer B | ΔH (A to B) (eV) | ΔG (A to B) (eV) |
| --- | --- | --- | --- |
| CC#CC1=C(O)N=C(O)C1CC | CC#CC1C(=O)NC(=O)C1CC | -1.106 | -1.099 |
| CC#CC1C(=O)N=C(O)C1CC | CC#CC1C(=O)NC(=O)C1CC | -0.696 | -0.701 |
| CC#CC1C(=O)NC(O)=C1CC | CC#CC1C(=O)NC(=O)C1CC | -1.043 | -1.002 |
| CC#CC1=C(O)NC(=O)C1CC | CC#CC1C(=O)NC(=O)C1CC | -0.639 | -0.614 |